Calculated reaction energies (isolated molecules, 298.15 K, from a machine-learned potential, ±0.6 kcal/mol):

reaction: type, ΔH (kcal/mol)
NC1COCCC1Br + Cl → NC1COCCC1Cl + Br: exchange of bromine for chlorine, 1.9
NC1COCCC1Br → NC1C=CCOC1 + Br: loss of hydrogen bromide, 19.8
NC1COCCC1Br + ClCl → NC1COCC(Cl)C1Br + Cl: chlorination of a saturated carbon, -28.8
NC1COCCC1Br + ClCl → NC1C(Br)CCOC1Cl + Cl: chlorination of a saturated carbon, -33.8
NC1COCCC1Br + N → NC1CCOCC1N + Br: exchange of bromine for amino, 4.9
NC1COCCC1Br → NC1=CCCOC1 + Br: loss of hydrogen bromide, 14.9
NC1CSC1NC(=O)NC1NCCCN1 + O → NC1CSC1N + O=C(O)NC1NCCCN1: hydrolysis of the C(=O)-N bond, 2.8
NC1CSC1NC(=O)NC1NCCCN1 + ClCl → NC1(Cl)CSC1NC(=O)NC1NCCCN1 + Cl: chlorination of a saturated carbon, -33.7
NC1CSC1NC(=O)NC1NCCCN1 + OO → NC1CS(=O)C1NC(=O)NC1NCCCN1 + O: oxidation of the sulfur atom with hydrogen peroxide, -50.3
NC1CSC1NC(=O)NC1NCCCN1 + ClCl → NC1CSC1NC(=O)NC1NCCC(Cl)N1 + Cl: chlorination of a saturated carbon, -34.0
NC1CSC1NC(=O)NC1NCCCN1 + O → NC1CSC1NC(=O)O + NC1NCCCN1: hydrolysis of the C(=O)-N bond, 3.9
NC1CSCC1CCO + ClCl → NC1CSCC1(Cl)CCO + Cl: chlorination of a saturated carbon, -32.9
NC1CSCC1CCO + OO → NC1CS(=O)CC1CCO + O: oxidation of the sulfur atom with hydrogen peroxide, -53.0
NC1CSCC1CCO + C → CC1CSCC1N + CCO: exchange of groups with methane, 5.0
NC1CSCC1CCO → NC1CSCC1CC=O + [H][H]: loss of hydrogen from the alcohol, 17.8
NC1CSCC1CCO → C=CC1CSCC1N + O: loss of water, 10.3
NC1CSCC1CCO + ClCl → NC1C(CCO)CSC1Cl + Cl: chlorination of a saturated carbon, -28.8
NC1CSCC1CCO + C → CCC1CSCC1N + CO: exchange of groups with methane, 8.1
NC1CSc2c[nH]cc21 + ClCl → NC1(Cl)CSc2c[nH]cc21 + Cl: chlorination of a saturated carbon, -33.4
NC1CSc2c[nH]cc21 + ClCl → NC1CSc2c1c[nH]c2Cl + Cl: chlorination of the aromatic ring, -26.8
NC1CSc2c[nH]cc21 + ClCl → NC1c2c[nH]cc2SC1Cl + Cl: chlorination of a saturated carbon, -29.4
NC1CSc2c[nH]cc21 + ClCl → NC1CSc2c[nH]c(Cl)c21 + Cl: chlorination of the aromatic ring, -27.5
NC1CSc2c[nH]cc21 + O[N+](=O)[O-] → NC1CSc2c1c[nH]c2[N+](=O)[O-] + O: nitration of the aromatic ring with nitric acid, -32.2
NC1CSc2c[nH]cc21 + OO → NC1CS(=O)c2c[nH]cc21 + O: oxidation of the sulfur atom with hydrogen peroxide, -51.0
NC1CSc2c[nH]cc21 + O[N+](=O)[O-] → NC1CSc2c[nH]c([N+](=O)[O-])c21 + O: nitration of the aromatic ring with nitric acid, -32.3
NC1NCCC1(Cl)CO → NC1NCC=C1CO + Cl: loss of hydrogen chloride, 15.2
NC1NCCC1(Cl)CO + C → CC1(Cl)CCNC1N + CO: exchange of groups with methane, 8.1
NC1NCCC1(Cl)CO + ClCl → NC1NC(Cl)CC1(Cl)CO + Cl: chlorination of a saturated carbon, -34.6
NC1NCCC1(Cl)CO + O → NC1NCCC1(O)CO + Cl: exchange of chlorine for hydroxyl, 2.6
NC1NCCC1(Cl)CO → NC1NCCC1=CO + Cl: loss of hydrogen chloride, 11.3
NC1NCCC1(Cl)CO + ClCl → NC1(Cl)NCCC1(Cl)CO + Cl: chlorination of a saturated carbon, -33.8
NC1NCCC1(Cl)CO → NC1NCCC1(Cl)C=O + [H][H]: loss of hydrogen from the alcohol, 21.7
NC1NCCCC1Cl → NC1=CCCCN1 + Cl: loss of hydrogen chloride, 10.5
NC1NCCCC1Cl + ClCl → NC1(Cl)NCCCC1Cl + Cl: chlorination of a saturated carbon, -34.0
NC1NCCCC1Cl + ClCl → NC1NC(Cl)CCC1Cl + Cl: chlorination of a saturated carbon, -35.7
NC1NCCCC1Cl + O → NC1NCCCC1O + Cl: exchange of chlorine for hydroxyl, 4.1
NC1NCCCC1Cl → NC1C=CCCN1 + Cl: loss of hydrogen chloride, 18.4
NC1OC(C=NO)CS1 + [H][H] → NC1OC(CNO)CS1: hydrogenation of the C=N bond, -15.6
NC1OC(C=NO)CS1 + C → C=NO + CC1CSC(N)O1: exchange of groups with methane, 3.9
NC1OC(C=NO)CS1 + OO → NC1OC(C=NO)CS1=O + O: oxidation of the sulfur atom with hydrogen peroxide, -50.8
NC1OC(C=NO)CS1 + ClCl → NC1OC(C=NO)C(Cl)S1 + Cl: chlorination of a saturated carbon, -28.2
NC1OC(C=NO)CS1 + ClCl → NC1OC(Cl)(C=NO)CS1 + Cl: chlorination of a saturated carbon, -32.0
NC1ONCC1S + ClCl → NC1ONC(Cl)C1S + Cl: chlorination of a saturated carbon, -32.1
NC1ONCC1S + ClCl → NC1ONCC1(S)Cl + Cl: chlorination of a saturated carbon, -28.5
NC1SC1(NC(=O)c1cnno1)C(F)F + ClCl → NC1SC1(NC(=O)c1onnc1Cl)C(F)F + Cl: chlorination of the aromatic ring, -22.6
NC1SC1(NC(=O)c1cnno1)C(F)F + C → Cc1cnno1 + NC1SC1(NC=O)C(F)F: exchange of groups with methane, 4.0
NC1SC1(NC(=O)c1cnno1)C(F)F + ClCl → NC1SC1(NC(=O)c1cnno1)C(F)(F)Cl + Cl: chlorination of a saturated carbon, -25.0
NC1SC1(NC(=O)c1cnno1)C(F)F + C → CC1(NC(=O)c2cnno2)SC1N + FCF: exchange of groups with methane, 4.3
NC1SC1(NC(=O)c1cnno1)C(F)F + O[N+](=O)[O-] → NC1SC1(NC(=O)c1onnc1[N+](=O)[O-])C(F)F + O: nitration of the aromatic ring with nitric acid, -15.5
NC1SC1(NC(=O)c1cnno1)C(F)F + OO → NC1S(=O)C1(NC(=O)c1cnno1)C(F)F + O: oxidation of the sulfur atom with hydrogen peroxide, -51.4
NC1SC1(NC(=O)c1cnno1)C(F)F + ClCl → NC1(Cl)SC1(NC(=O)c1cnno1)C(F)F + Cl: chlorination of a saturated carbon, -25.5
NC1SC1(NC(=O)c1cnno1)C(F)F + O → NC1SC1(N)C(F)F + O=C(O)c1cnno1: hydrolysis of the C(=O)-N bond, 4.2